## Reaction energies (computed, gas phase, 298.15 K, ±3 kJ/mol)

| reaction | ΔH (kJ/mol) |
| --- | --- |
| CSc1nc2ccc(S)cc2[nH]1 + hydrogen peroxide, OO ⇌ CS(=O)c1nc2ccc(S)cc2[nH]1 + water, O | -203 |
| CSc1nc2ccc(S)cc2[nH]1 + chlorine, ClCl ⇌ Sc1ccc2nc(SCCl)[nH]c2c1 + hydrogen chloride, Cl | -105 |
| CCN1CC(OC(C)=O)CC1=O + water, O ⇌ acetic acid, CC(=O)O + CCN1CC(O)CC1=O | 17 |
| CCN1CC(OC(C)=O)CC1=O + chlorine, ClCl ⇌ CC(=O)OC1CC(=O)N(C(C)Cl)C1 + hydrogen chloride, Cl | -134 |